Calculated reaction energies (isolated molecules, 298.15 K, ±0.6 kcal/mol)

reaction,type,reaction enthalpy (kcal/mol)
C#CCN=CCOC + ClCl ⇌ C#CCN=CC(Cl)OC + Cl,chlorination of a saturated carbon,-33.3
C#CCN=CCOC + [H][H] ⇌ C#CCNCCOC,hydrogenation of the C=N bond,-22.9
C#CCN=CCOC + ClCl ⇌ C#CCN=CCOCCl + Cl,chlorination of a saturated carbon,-31.9
C#CCN=CCOC + C ⇌ C#CCN=CC + COC,exchange of groups with methane,2.9
C=C(C)C=NCC(C)=O + O ⇌ C=C(C)C=NCC(C)(O)O,hydration of the carbonyl group,-8.4
C=C(C)C=NCC(C)=O + Br ⇌ CC(=O)CN=CC(C)CBr,addition of hydrogen bromide to the C=C bond,-10.3
C=C(C)C=NCC(C)=O + Br ⇌ CC(=O)CN=CC(C)(C)Br,addition of hydrogen bromide to the C=C bond,-14.7
C=C(C)C=NCC(C)=O + CN ⇌ C=C(C)C=NCC(C)=NC + O,imine formation with methylamine,-0.6